Bond strengths, calculated (gas phase, 298.15 K, ±0.4 kcal/mol)

**Cc1ccc(CC(=N)O)cc1**

bond: radicals formed | bond dissociation enthalpy (kcal/mol)
C-C: [CH3] (methyl radical) + N=C(O)Cc1cc[c]cc1 | 103.6
C-C: Cc1cc[c]cc1 + [CH2]C(=N)O | 97.5
C-C: [CH2]c1ccc(C)cc1 + N=[C]O | 84.0
C-O: Cc1ccc(C[C]=N)cc1 + [OH] (hydroxyl radical) | 109.5
C-H: [CH2]c1ccc(CC(=N)O)cc1 + [H] (hydrogen atom) | 89.6
C-H: Cc1[c]cc(CC(=N)O)cc1 + [H] (hydrogen atom) | 112.7
C-H: Cc1c[c]c(CC(=N)O)cc1 + [H] (hydrogen atom) | 112.8
C-H: Cc1ccc([CH]C(=N)O)cc1 + [H] (hydrogen atom) | 87.0
N-H: Cc1ccc(CC(=[N])O)cc1 + [H] (hydrogen atom) | 100.3
O-H: Cc1ccc(CC(=N)[O])cc1 + [H] (hydrogen atom) | 101.8

**N#CCC(=N)O**

C-C: [C]#N + [CH2]C(=N)O | 112.2
C-C: [CH2]C#N + N=[C]O | 86.7
C-O: N#CC[C]=N + [OH] (hydroxyl radical) | 109.7
C-H: N#C[CH]C(=N)O + [H] (hydrogen atom) | 89.5
N-H: [N]=C(O)CC#N + [H] (hydrogen atom) | 102.2
O-H: N#CCC(=N)[O] + [H] (hydrogen atom) | 103.0

**N=C(O)CC(=O)O**

C-O: N=[C]CC(=O)O + [OH] (hydroxyl radical) | 108.8
C-C: N=[C]O + [CH2]C(=O)O | 90.4
C-C: [CH2]C(=N)O + O=[C]O | 85.1
C-O: N=C(O)C[C]=O + [OH] (hydroxyl radical) | 109.8
N-H: [N]=C(O)CC(=O)O + [H] (hydrogen atom) | 101.0
O-H: N=C([O])CC(=O)O + [H] (hydrogen atom) | 101.9
C-H: N=C(O)[CH]C(=O)O + [H] (hydrogen atom) | 88.3
O-H: N=C(O)CC([O])=O + [H] (hydrogen atom) | 111.7

**N=C(O)CC(F)F**

C-O: N=[C]CC(F)F + [OH] (hydroxyl radical) | 108.0
C-C: N=[C]O + [CH2]C(F)F | 96.0
C-C: [CH2]C(=N)O + F[CH]F | 87.7
C-F: N=C(O)C[CH]F + [F] (fluorine atom) | 120.8
N-H: [N]=C(O)CC(F)F + [H] (hydrogen atom) | 99.8
O-H: N=C([O])CC(F)F + [H] (hydrogen atom) | 101.1
C-H: N=C(O)[CH]C(F)F + [H] (hydrogen atom) | 95.9
C-H: N=C(O)C[C](F)F + [H] (hydrogen atom) | 102.1

**N=C(O)CC(N)=O**

C-O: N=[C]CC(N)=O + [OH] (hydroxyl radical) | 106.2
C-C: N=[C]O + [CH2]C(N)=O | 91.6
C-C: [CH2]C(=N)O + N[C]=O | 80.3
C-N: N=C(O)C[C]=O + [NH2] (amino radical) | 99.8
N-H: [N]=C(O)CC(N)=O + [H] (hydrogen atom) | 99.7
O-H: N=C([O])CC(N)=O + [H] (hydrogen atom) | 101.4
C-H: N=C(O)[CH]C(N)=O + [H] (hydrogen atom) | 90.3
N-H: [NH]C(=O)CC(=N)O + [H] (hydrogen atom) | 113.3

**N=C(O)CC1CC1**

C-O: N=[C]CC1CC1 + [OH] (hydroxyl radical) | 112.7
C-C: N=[C]O + [CH2]C1CC1 | 93.3
C-C: [CH2]C(=N)O + [CH]1CC1 | 92.9
N-H: [N]=C(O)CC1CC1 + [H] (hydrogen atom) | 100.1
O-H: N=C([O])CC1CC1 + [H] (hydrogen atom) | 102.0
C-H: N=C(O)[CH]C1CC1 + [H] (hydrogen atom) | 91.0
C-H: N=C(O)C[C]1CC1 + [H] (hydrogen atom) | 106.7
C-H: N=C(O)CC1[CH]C1 + [H] (hydrogen atom) | 109.1

**N=C(O)CC1CCC1**

C-O: N=[C]CC1CCC1 + [OH] (hydroxyl radical) | 107.4
C-C: N=[C]O + [CH2]C1CCC1 | 94.5
C-C: [CH2]C(=N)O + [CH]1CCC1 | 84.0
N-H: [N]=C(O)CC1CCC1 + [H] (hydrogen atom) | 98.5
O-H: N=C([O])CC1CCC1 + [H] (hydrogen atom) | 100.7
C-H: N=C(O)[CH]C1CCC1 + [H] (hydrogen atom) | 91.6
C-H: N=C(O)C[C]1CCC1 + [H] (hydrogen atom) | 98.6
C-H: N=C(O)CC1[CH]CC1 + [H] (hydrogen atom) | 100.5
C-H: N=C(O)CC1C[CH]C1 + [H] (hydrogen atom) | 100.1

**N=C(O)CC=O**

C-O: N=[C]CC=O + [OH] (hydroxyl radical) | 107.5
C-C: N=[C]O + [CH2]C=O | 87.0
C-C: [CH2]C(=N)O + [CH]=O (formyl radical) | 75.6
N-H: [N]=C(O)CC=O + [H] (hydrogen atom) | 100.3
O-H: N=C([O])CC=O + [H] (hydrogen atom) | 101.3
C-H: N=C(O)[CH]C=O + [H] (hydrogen atom) | 88.1
C-H: N=C(O)C[C]=O + [H] (hydrogen atom) | 89.5